Relaxed molecules, computed positions (Å). Atoms in no particular order

{"atoms": ["C", "O", "C", "H", "O", "C", "C", "H", "H", "H", "H", "H", "O", "H", "H", "C", "C", "C", "H", "H"],
 "positions": [[0.15, -0.52, -1.54], [-0.82, 0.1, -1.89], [0.22, -1.47, -0.38], [-2.29, 1.15, 2.65], [1.36, -0.44, -2.12], [-1.42, 0.51, 2.59], [-0.25, -1.05, 0.95], [-0.07, 2.21, 2.06], [1.11, 1.47, -2.9], [-1.41, -0.31, 3.29], [2.45, 0.47, -3.55], [0.75, 0.15, -4.02], [-1.01, -1.93, 0.14], [-1.29, 0.78, 0.39], [0.23, -1.54, 1.8], [-0.1, 1.14, 2.24], [-0.82, 0.29, 1.23], [1.41, 0.48, -3.22], [0.78, 0.74, 2.71], [1.01, -2.21, -0.45]]}

Bonds of each atom but hydrogen, with their lengths:
C1: O2 1.20, C3 1.50, O5 1.34
O2: C1 1.20
C3: C1 1.50, C7 1.47, O13 1.41, H20 1.08
O5: C1 1.34, C18 1.43
C6: H4 1.08, H10 1.08, C16 1.50, C17 1.50
C7: C3 1.47, O13 1.42, H15 1.09, C17 1.48
O13: C3 1.41, C7 1.42
C16: C6 1.50, H8 1.09, C17 1.50, H19 1.07
C17: C6 1.50, C7 1.48, H14 1.08, C16 1.50
C18: O5 1.43, H9 1.08, H11 1.09, H12 1.09

Double bond: C1=O2

SMILES: COC(=O)[C@@H]1O[C@@H]1C1CC1

Atoms in the order of the SMILES: C18, O5, C1, O2, C3, O13, C7, C17, C16, C6


{"atoms": ["H", "H", "O", "C", "C", "C", "C", "H", "C", "N", "C", "H", "C", "H", "C", "C", "H", "C", "C", "H", "C", "H", "H"],
 "positions": [[-1.48, 1.5, -1.87], [0.52, 1.63, -0.74], [-3.12, -1.26, -1.34], [-4.87, 0.65, -3.63], [-2.99, -0.07, -1.96], [-1.84, 0.54, -1.56], [1.98, 0.97, 0.68], [2.61, 1.84, 0.54], [-4.01, 0.32, -2.86], [-2.04, -1.44, -0.5], [-0.03, -0.25, 0.13], [3.93, 1.15, 2.52], [3.66, 0.11, 2.35], [1.8, -1.88, 2.48], [-1.28, -0.38, -0.63], [0.8, 0.85, -0.04], [-0.29, -2.1, 1.19], [1.53, -1.11, 1.77], [2.36, -0.01, 1.59], [3.59, -0.39, 3.32], [0.35, -1.24, 1.05], [4.47, -0.37, 1.8], [-5.64, 0.94, -4.31]]}

Bonds of each atom but hydrogen, with their lengths:
O3: C5 1.35, N10 1.38
C4: C9 1.20, H23 1.07
C5: O3 1.35, C6 1.36, C9 1.42
C6: H1 1.07, C5 1.36, C15 1.42
C7: H8 1.08, C16 1.39, C19 1.39
C9: C4 1.20, C5 1.42
N10: O3 1.38, C15 1.31
C11: C15 1.47, C16 1.39, C21 1.40
C13: H12 1.09, C19 1.51, H20 1.09, H22 1.09
C15: C6 1.42, N10 1.31, C11 1.47
C16: H2 1.08, C7 1.39, C11 1.39
C18: H14 1.08, C19 1.39, C21 1.39
C19: C7 1.39, C13 1.51, C18 1.39
C21: C11 1.40, H17 1.08, C18 1.39

Triple bond: C4#C9
Aromatic bonds: O3:C5, O3:N10, C5:C6, C6:C15, C7:C16, C7:C19, N10:C15, C11:C16, C11:C21, C18:C19, C18:C21

SMILES: C#Cc1cc(-c2ccc(C)cc2)no1

Atoms in the order of the SMILES: C4, C9, C5, C6, C15, C11, C21, C18, C19, C13, C7, C16, N10, O3